Computed effects of one substituent (isolated molecules, 298.15 K)

Bond dissociation enthalpy (±0.02 eV)

substituent: molecule; product; bond dissociation enthalpy (eV)
ethyl: CCCC(N)CCN; CC[CH]C(N)CCN + [H]; 4.301
vinyl: C=CCC(N)CCN; C=C[CH]C(N)CCN + [H]; 3.718
methylthio: CSCC(N)CCN; CS[CH]C(N)CCN + [H]; 4.091
acetyl: CC(=O)CC(N)CCN; CC(=O)[CH]C(N)CCN + [H]; 3.996
methyl: CCC(N)CCN; C[CH]C(N)CCN + [H]; 4.322

Loss of carbon dioxide (±0.02 eV)

substituent: molecule; product; reaction enthalpy (eV)
methoxy: COCC(N)C(=O)O; COCCN + O=C=O; -0.194
H: alanine, CC(N)C(=O)O; CCN + O=C=O; -0.190
chloro: NC(CCl)C(=O)O; NCCCl + O=C=O; -0.254
tert-butyl: CC(C)(C)CC(N)C(=O)O; CC(C)(C)CCN + O=C=O; -0.232
4-chlorophenyl: NC(Cc1ccc(Cl)cc1)C(=O)O; NCCc1ccc(Cl)cc1 + O=C=O; -0.183

Oxime formation with NO (±0.04 eV)

substituent: molecule; product; reaction enthalpy (eV)
phenyl: CC(C)c1cccc(C(=O)Cc2ccccc2)c1; CC(C)c1cccc(C(Cc2ccccc2)=NO)c1 + O; -0.402
fluoro: CC(C)c1cccc(C(=O)CF)c1; CC(C)c1cccc(C(CF)=NO)c1 + O; -0.452
mercapto: CC(C)c1cccc(C(=O)CS)c1; CC(C)c1cccc(C(CS)=NO)c1 + O; -0.474
cyclopropyl: CC(C)c1cccc(C(=O)CC2CC2)c1; CC(C)c1cccc(C(CC2CC2)=NO)c1 + O; -0.432
hydroxymethyl: CC(C)c1cccc(C(=O)CCO)c1; CC(C)c1cccc(C(CCO)=NO)c1 + O; -0.325